Geometry, computed (gas phase, Å, at the energy minimum):

18
C9H6FNO
H -0.0128 0.2560 2.6690
C 0.0423 1.9950 0.5735
C -0.0487 -1.5877 1.6060
H -0.0708 -3.8780 -0.5709
C -0.0535 -2.2029 0.3346
H 0.0892 3.7793 -0.6355
O -0.0841 -3.5621 0.3355
C -0.0279 -1.4538 -0.8157
H 0.0487 2.5036 1.5281
C -0.0174 -0.2232 1.6991
H -0.0317 -1.9115 -1.7959
H -0.0694 -2.2165 2.4836
N 0.0270 0.6678 -1.8985
C 0.0650 2.7020 -0.5958
C 0.0037 -0.0465 -0.7325
F 0.0759 2.6454 -2.9305
C 0.0547 1.9513 -1.7898
C 0.0100 0.5818 0.5357

Structure: Oc1ccc2ccc(F)nc2c1

18
C5H6O6S
H 2.4656 -2.0570 -0.6214
O -2.5970 3.1304 1.3516
C -0.8021 0.1142 -1.8027
S -1.4459 2.3842 1.0591
O -1.9490 1.1963 0.0888
C -0.9874 0.4516 -0.5121
O -0.0792 -0.1248 0.3089
O 1.4184 -2.5423 1.1181
H -1.3882 0.4455 -2.6391
C 1.8580 -1.5945 0.1598
C 0.7456 -0.8725 -0.5020
H 2.4901 -0.8989 0.7092
H -0.3213 1.0195 2.1767
H 0.7916 -1.2462 -2.6342
O -0.2733 2.9353 0.4939
H 0.8293 -3.1602 0.6795
O -1.0883 1.5854 2.3539
C 0.3331 -0.7660 -1.7880

Structure: O=S(=O)(O)Oc1ccc(CO)o1

26
C8H14O4
H 3.0093 -0.9328 0.2185
H 1.1772 0.1722 -1.6667
H 1.2828 0.1481 1.3757
H -0.4616 4.1355 -0.2384
H -0.6882 4.3506 -1.9909
C -0.6771 3.6328 -1.1792
H -3.6250 -3.1050 0.7779
H -0.2164 -1.5506 2.4628
O 2.6511 1.1171 -0.5922
C -1.6971 -2.7472 1.5338
H -0.9555 -0.2974 0.4182
O 2.1670 -1.3888 0.3034
C -2.6991 -2.5584 0.6757
H -0.2774 -1.5756 -0.5903
C -0.3650 -2.0613 1.5057
O 1.1446 2.6048 -2.3706
H -1.6477 3.1520 -1.0820
H -1.8343 -3.4632 2.3369
C 1.3589 0.6176 -0.6871
H 0.4220 -2.8158 1.4520
O 0.3848 1.6541 -0.4845
H -2.6276 -1.8620 -0.1480
C -0.1831 -1.0659 0.3720
C 0.3768 2.6028 -1.4379
H 2.8097 1.6288 -1.3926
C 1.1709 -0.3923 0.4278

Structure: C=CCC[C@@H](O)[C@H](O)OC(C)=O

23
C9H10N2O2
N -0.5042 0.3834 0.3650
N 0.3795 -1.4416 -0.6612
H 2.6498 2.5219 -0.2102
O 2.3579 -1.9192 -1.6925
H 0.3038 -3.6352 -2.6533
C 0.5580 -0.1135 -0.2654
H 1.5068 -4.3496 -1.5829
H 2.5540 0.1578 -1.0127
C 0.6940 -3.6325 -1.6364
H -3.6137 1.7966 2.2080
H 0.6422 3.4780 0.9789
H -3.1871 0.9271 0.7061
C -2.8298 1.2669 1.6769
H -2.5265 0.3774 2.2265
C -1.6567 2.1876 1.4986
O -1.6611 3.3324 1.9003
C 0.6643 2.4646 0.6098
C 1.7626 1.9267 -0.0478
C -0.4447 1.6492 0.7912
C 1.7267 0.6168 -0.5000
H -0.1020 -3.9252 -0.9554
H -0.5216 -1.8086 -0.4053
C 1.2477 -2.2609 -1.3382

Structure: CC(=O)Nc1cccc(C(C)=O)n1

47
C17H23N5O2
C -2.7775 0.6412 -0.2741
N 0.1236 2.4660 1.6806
H -3.4817 0.5742 -3.0161
H -4.7676 0.1017 0.3170
C -2.4388 2.3697 -2.2433
H -2.0097 0.2663 2.3035
C -1.8051 -1.6896 -0.4499
C 2.6347 -0.9671 1.8782
H -4.3246 -0.5203 -1.2681
H 3.7892 1.5353 1.7277
O 2.6938 0.9050 -1.3246
H 2.0574 0.6246 -1.9996
H -1.7895 0.7947 -3.6624
C -1.7934 -0.6002 1.6911
C -1.1973 -2.8056 0.1134
C 3.9316 -1.3300 -0.2040
H 1.8616 -1.6681 1.5627
H -2.0313 -1.6793 -1.5090
C 1.2599 1.1627 0.4207
H -4.7359 1.1912 -1.0673
N 2.1533 0.2843 -0.1525
C 3.2540 -0.2781 0.6667
C -1.1870 -1.7168 2.2578
H -2.7599 1.4335 0.4730
N -0.5813 2.3558 0.6216
H 3.2099 -2.0843 -0.5166
H -1.6809 3.0603 -2.5819
C -0.4979 1.0099 -1.3986
H 4.3777 -0.8812 -1.0874
C -2.1137 -0.5759 0.3343
H 3.4174 -1.5237 2.3925
C -2.5093 1.0222 -2.8922
H 4.6705 1.2881 0.2083
H -3.3519 2.8288 -1.8941
C -0.8892 -2.8229 1.4700
N 1.2771 1.7380 1.5982
N 0.0969 1.5210 -0.2150
O 0.1984 0.5075 -2.2476
H -0.4142 -3.6896 1.9077
C -1.9826 1.1406 -1.4879
H -0.9401 -1.7172 3.3101
H -0.9614 -3.6590 -0.5069
C -4.2381 0.3387 -0.6042
C 4.2572 0.7929 1.0852
H 2.2044 -0.2539 2.5754
H 4.7166 -1.8158 0.3741
H 5.0748 0.3248 1.6330

Structure: C[C@@H](c1ccccc1)C1(C(=O)n2nnnc2N(O)C(C)(C)C)CC1

24
C8H15N
H -2.7167 -2.2435 1.4560
H -2.5023 -0.4625 -0.2930
C 1.5432 1.8499 -1.2014
H 1.1831 2.8539 -0.9716
C -1.8028 -2.1772 0.8706
H -0.6424 1.2562 0.1079
C -0.6584 -1.2898 1.4063
C 0.4063 0.9763 -1.7771
H 1.7380 0.9719 2.0901
C 0.0672 0.5454 -0.3311
C -0.3725 -0.8627 -0.0541
H -1.0532 -0.4479 1.9774
H 1.1691 2.3767 1.4950
C 1.5066 0.9774 0.0623
H 0.8003 0.1353 -2.3482
H -0.3698 1.4685 -2.3574
H -1.9894 -1.7845 -1.3616
H 0.3379 -1.5635 -0.5034
H 2.1764 0.1224 -0.0597
N 1.8188 1.6208 1.3183
H 2.4806 1.9241 -1.7469
C -1.8144 -1.3024 -0.4020
H 0.1419 -1.7621 1.9732
H -1.4474 -3.1828 0.6505

Structure: N[C@@H]1CC[C@H]1C1CCC1